Bond lengths and angles of C[C@H](c1ccccc1)[C@H]1Cc2nccnc2O1, calculated (isolated molecules, atoms numbered as in the SMILES, hydrogens last)

| bond | length (Å) |
| --- | --- |
| C1-C2 | 1.525 |
| C2-C3 | 1.513 |
| C3:C4 | 1.395 |
| C4:C5 | 1.392 |
| C5:C6 | 1.389 |
| C6:C7 | 1.391 |
| C7:C8 | 1.389 |
| C2-C9 | 1.533 |
| C9-C10 | 1.544 |
| C10-C11 | 1.496 |
| C11:N12 | 1.313 |
| N12:C13 | 1.352 |
| C13:C14 | 1.382 |
| C14:N15 | 1.351 |
| N15:C16 | 1.308 |
| C16-O17 | 1.346 |
| C8:C3 | 1.398 |
| O17-C9 | 1.458 |
| C16:C11 | 1.402 |
| C1-H18 | 1.090 |
| C1-H19 | 1.090 |
| C1-H20 | 1.089 |
| C2-H21 | 1.092 |
| C4-H22 | 1.081 |
| C5-H23 | 1.081 |
| C6-H24 | 1.081 |
| C7-H25 | 1.081 |
| C8-H26 | 1.082 |
| C9-H27 | 1.089 |
| C10-H28 | 1.090 |
| C10-H29 | 1.088 |
| C13-H30 | 1.080 |
| C14-H31 | 1.081 |

| angle | value (degrees) |
| --- | --- |
| C1-C2-C3 | 114.2 |
| C1-C2-C9 | 109.3 |
| C3-C2-C9 | 111.6 |
| C2-C3-C4 | 122.3 |
| C2-C3-C8 | 119.4 |
| C4-C3-C8 | 118.3 |
| C3-C4-C5 | 120.9 |
| C4-C5-C6 | 120.2 |
| C5-C6-C7 | 119.5 |
| C6-C7-C8 | 120.2 |
| C7-C8-C3 | 120.9 |
| C2-C9-C10 | 114.7 |
| C2-C9-O17 | 108.7 |
| C10-C9-O17 | 106.8 |